## Electron affinities of radicals (computed, gas phase, 298.15 K, machine-learned potential, ±0.6 kcal/mol)

radical: anion | electron affinity (kcal/mol)
COC(=O)c1ccc([N]C(C)=O)cc1: COC(=O)c1ccc([N-]C(C)=O)cc1 | 69.3
[CH2]C(=O)Nc1ccc(C(=O)OC)cc1: [CH2-]C(=O)Nc1ccc(C(=O)OC)cc1 | 51.3
COC(=O)c1ccc(OP([O])(=O)O)cc1: COC(=O)c1ccc(OP(=O)([O-])O)cc1 | 111.5
COC(=O)c1ccc(OS([O])(=O)=O)cc1: COC(=O)c1ccc(OS(=O)(=O)[O-])cc1 | 122.3
[CH2]S(=O)(=O)c1ccc(C(=O)OC)cc1: [CH2-]S(=O)(=O)c1ccc(C(=O)OC)cc1 | 60.0
COC(=O)c1ccc([S])cc1: COC(=O)c1ccc([S-])cc1 | 64.1